Computed isomers (gas phase, 298.15 K)

**C5H5ClN2 (±0.016 eV)**

| isomer | enthalpy above the lowest of these (eV) |
| --- | --- |
| Nc1ccnc(Cl)c1 | 0.000 |
| Nc1cnccc1Cl | 0.162 |
| Cc1ncc(Cl)cn1 | 0.254 |
| ClCc1ccncn1 | 0.365 |
| N#CC[C@@H](C#N)CCl | 0.719 |
| C=Cc1c[nH]c(Cl)n1 | 0.737 |

**C4H9O3PS (±0.018 eV)**

| isomer | enthalpy above the lowest of these (eV) |
| --- | --- |
| C[S@@](=O)[P@@H]CCC(=O)O | 0.000 |
| CC(=O)C[P@@H]S(C)(=O)=O | 0.277 |
| COC(=O)C[P@@H][S@@](C)=O | 0.398 |
| CS(=O)(=O)C[P@@H][C@H]1CO1 | 1.693 |

**C8H8ClNO (±0.009 eV)**

| isomer | enthalpy above the lowest of these (eV) |
| --- | --- |
| O/N=C/Cc1ccc(Cl)cc1 | 0.000 |
| O/N=C\Cc1ccc(Cl)cc1 | 0.022 |

**C14H14S (±0.03 eV)**

| isomer | enthalpy above the lowest of these (eV) |
| --- | --- |
| C[C@@H](c1ccccc1)c1cccc(S)c1 | 0.000 |
| CSc1ccc(Cc2ccccc2)cc1 | 0.093 |
| C=C(C)c1ccc(-c2ccc(C)cc2)s1 | 0.352 |
| C=C(C)Cc1cccc(-c2cccs2)c1 | 0.556 |
| c1cc(-c2cccs2)cc(C2CCC2)c1 | 0.893 |
| c1ccc(Cc2ccc(C3CC3)s2)cc1 | 1.083 |

**C11H19N3O3 (±0.012 eV)**

| isomer | enthalpy above the lowest of these (eV) |
| --- | --- |
| NC(=O)CC(=O)N[C@@H]1OCC[C@H]1NC1CCC1 | 0.000 |
| NC(=O)CC(=O)N[C@@H]1OCC[C@@H]1NC1CCC1 | 0.021 |

**C15H17N3 (±0.012 eV)**

| isomer | enthalpy above the lowest of these (eV) |
| --- | --- |
| C(=N\C1CCCCC1)/c1ccc2ncncc2c1 | 0.000 |
| C(=N/C1CCCCC1)/c1ccc2ncncc2c1 | 0.289 |